Calculated forces (±9 meV/Å), one bond to hydrogen stretched or pressed. Atoms in the order of the SMILES, hydrogens last

molecule,bond,relaxed length (Å),length (Å),"force on H, away from its neighbour (meV/Å)",energy above the relaxed shape (meV)
COC(=O)[C@@H](N)CCN,C8–H18,1.090,1.308,-3878,521